Conformers of CC(C)(C)c1ccnc(C(=O)O)c1, computed (isolated molecules, atoms numbered as in the SMILES, hydrogens last, ±0.4 kJ/mol):

conformer: shape | relative energy (kJ/mol)
- 1: C1-C2-C5-C6 0°; N8-C9-C10-O11 -180°; C9-C10-O12-H25 0°; hydrogen bond O12-H···N8 1.97 Å | 0.0
- 2: C1-C2-C5-C6 -32°; N8-C9-C10-O11 -180°; C9-C10-O12-H25 0°; hydrogen bond O12-H···N8 1.97 Å | 2.7
- 3: C1-C2-C5-C6 0°; N8-C9-C10-O11 180°; C9-C10-O12-H25 180° | 17.0
- 4: C1-C2-C5-C6 -60°; N8-C9-C10-O11 180°; C9-C10-O12-H25 -180° | 17.4
- 5: C1-C2-C5-C6 -120°; N8-C9-C10-O11 0°; C9-C10-O12-H25 -180° | 23.0